Computed bonds broken and formed (gas phase, 298.15 K, bond dissociation enthalpies in kcal/mol, ±0.6 kcal/mol)

N#CCC(N)O + ammonia (N) -> NC(N)O + acetonitrile (CC#N): ΔH 1.4 kcal/mol
  broken: C-C in N#CCC(N)O 81.1, N-H in ammonia (N) 107.2
  formed: C-N in NC(N)O 90.6, C-H in acetonitrile (CC#N) 96.3

CC(=O)CCCc1ccc(C#N)cc1 + hydrogen sulfide (S) -> methanethiol (CS) + N#Cc1ccc(CCCC=O)cc1: ΔH 12.2 kcal/mol
  broken: C-C in CC(=O)CCCc1ccc(C#N)cc1 85.2, S-H in hydrogen sulfide (S) 90.9
  formed: C-S in methanethiol (CS) 74.4, C-H in N#Cc1ccc(CCCC=O)cc1 89.5

CN(C)COC(=O)C(O)S(C)(=O)=O + methane (C) -> CCOC(=O)C(O)S(C)(=O)=O + dimethylamine (CNC): ΔH 6.3 kcal/mol
  broken: C-N in CN(C)COC(=O)C(O)S(C)(=O)=O 87.7, C-H in methane (C) 104.7
  formed: C-C in CCOC(=O)C(O)S(C)(=O)=O 92.3, N-H in dimethylamine (CNC) 93.8

CCc1cccc2ccc(Cl)cc12 + hydrogen sulfide (S) -> CCS + Clc1ccc2ccccc2c1: ΔH 5.8 kcal/mol
  broken: C-C in CCc1cccc2ccc(Cl)cc12 102.5, S-H in hydrogen sulfide (S) 90.9
  formed: C-S in CCS 74.3, C-H in Clc1ccc2ccccc2c1 113.3